## Computed geometry and vibrations of C[C@@H]1CC[C@@H]2[C@@H]3SCS[C@@H]3[C@@]2(CSc2ccccc2)C1, C17H22S3 (gas phase, Å, at the energy minimum)

42
C[C@@H]1CC[C@@H]2[C@@H]3SCS[C@@H]3[C@@]2(CSc2ccccc2)C1 C17H22S3
C 1.335 0.542 2.536
H 0.270 0.771 2.623
H 2.142 2.435 0.771
H -2.317 -2.269 1.991
H 1.591 -2.478 -1.772
C -2.790 1.520 2.548
C -0.722 0.023 -1.147
H 0.663 -2.128 -5.220
H -0.772 0.956 -0.595
H 1.021 2.156 -1.779
H 1.527 -0.366 3.107
H -3.058 1.033 4.623
C 1.820 0.159 -1.584
C 1.797 1.625 -1.225
C -0.034 -1.543 -4.624
C 0.980 -0.884 0.481
H 2.720 -0.268 -1.130
H 0.085 -1.101 1.063
C 1.710 -0.607 -2.919
H 1.898 1.356 2.995
H 2.748 2.105 -1.456
H -2.530 1.709 0.428
H 1.635 -1.754 0.576
C 1.720 0.357 1.074
H 2.653 -0.941 -3.347
C 0.647 -0.640 -0.985
C 1.505 1.682 0.305
H -0.936 0.241 -2.188
C -2.558 1.029 1.269
H 0.481 2.019 0.478
H -0.956 -1.393 -5.182
C 0.920 -1.692 -2.118
H -2.922 2.583 2.696
C -2.872 0.649 3.631
H 2.792 0.145 1.039
H -2.785 -1.402 4.259
C -2.463 -1.210 2.149
S 0.670 0.068 -4.227
S -0.430 -2.412 -3.078
C -2.720 -0.717 3.425
S -2.092 -1.020 -0.552
C -2.374 -0.340 1.062

Vibrational wavenumbers, cm⁻¹: 31, 39, 49, 75, 91, 105, 123, 145, 173, 179, 218, 238, 251, 263, 282, 302, 334, 355, 383, 406, 415, 417, 434, 451, 500, 513, 543, 568, 624, 672, 705, 706, 708, 739, 744, 745, 755, 758, 791, 830, 856, 857, 864, 873, 908, 926, 927, 928, 968, 988, 993, 1003, 1009, 1016, 1025, 1045, 1064, 1093, 1102, 1105, 1118, 1128, 1145, 1151, 1172, 1172, 1176, 1196, 1197, 1207, 1217, 1243, 1251, 1266, 1279, 1293, 1305, 1311, 1324, 1328, 1338, 1347, 1361, 1376, 1386, 1413, 1421, 1464, 1464, 1472, 1498, 1499, 1504, 1506, 1513, 1519, 1620, 1632, 3007, 3019, 3021, 3034, 3038, 3047, 3065, 3073, 3076, 3088, 3093, 3096, 3100, 3104, 3113, 3133, 3169, 3177, 3182, 3190, 3197, 3208
Zero-point energy: 929 kJ/mol
Entropy at 298.15 K (vibrations below 60 cm^-1 counted as 60): 582.5 J/(mol K)
Rotational constants (GHz): 0.479, 0.194, 0.163